## Bond strengths (computed, gas phase, 298.15 K, ±0.5 kcal/mol)

### CN(C)C1CC(CN)C(=O)O1

bond: radicals formed; bond dissociation enthalpy (kcal/mol)
- C-N: [CH3] (methyl radical) + C[N]C1CC(CN)C(=O)O1; 81.2
- C-N: C[N]C + NCC1C[CH]OC1=O; 83.6
- C-C: CN(C)C1C[CH]C(=O)O1 + [CH2]N; 78.8
- C-N: [CH2]C1CC(N(C)C)OC1=O + [NH2] (amino radical); 88.3
- C-H: [CH2]N(C)C1CC(CN)C(=O)O1 + [H] (hydrogen atom); 94.5
- C-H: CN(C)[C]1CC(CN)C(=O)O1 + [H] (hydrogen atom); 94.7
- C-H: CN(C)C1[CH]C(CN)C(=O)O1 + [H] (hydrogen atom); 99.0
- C-H: CN(C)C1C[C](CN)C(=O)O1 + [H] (hydrogen atom); 92.8
- C-H: CN(C)C1CC([CH]N)C(=O)O1 + [H] (hydrogen atom); 93.2
- N-H: CN(C)C1CC(C[NH])C(=O)O1 + [H] (hydrogen atom); 101.1

### CN(C)C1CC(CN)OC1=O

- C-N: [CH3] (methyl radical) + C[N]C1CC(CN)OC1=O; 77.7
- C-N: C[N]C + NCC1C[CH]C(=O)O1; 72.8
- C-C: CN(C)C1C[CH]OC1=O + [CH2]N; 83.6
- C-N: [CH2]C1CC(N(C)C)C(=O)O1 + [NH2] (amino radical); 88.1
- C-H: [CH2]N(C)C1CC(CN)OC1=O + [H] (hydrogen atom); 93.3
- C-H: CN(C)[C]1CC(CN)OC1=O + [H] (hydrogen atom); 80.0
- C-H: CN(C)C1[CH]C(CN)OC1=O + [H] (hydrogen atom); 99.4
- C-H: CN(C)C1C[C](CN)OC1=O + [H] (hydrogen atom); 97.3
- C-H: CN(C)C1CC([CH]N)OC1=O + [H] (hydrogen atom); 92.2
- N-H: CN(C)C1CC(C[NH])OC1=O + [H] (hydrogen atom); 101.3

### CN(C)C1CC(CO)C(=O)O1

- C-N: [CH3] (methyl radical) + C[N]C1CC(CO)C(=O)O1; 81.9
- C-N: C[N]C + O=C1O[CH]CC1CO; 84.0
- C-C: CN(C)C1C[CH]C(=O)O1 + [CH2]O; 83.4
- C-O: [CH2]C1CC(N(C)C)OC1=O + [OH] (hydroxyl radical); 97.3
- C-H: [CH2]N(C)C1CC(CO)C(=O)O1 + [H] (hydrogen atom); 96.9
- C-H: CN(C)[C]1CC(CO)C(=O)O1 + [H] (hydrogen atom); 95.0
- C-H: CN(C)C1[CH]C(CO)C(=O)O1 + [H] (hydrogen atom); 98.7
- C-H: CN(C)C1C[C](CO)C(=O)O1 + [H] (hydrogen atom); 92.8
- C-H: CN(C)C1CC([CH]O)C(=O)O1 + [H] (hydrogen atom); 94.6
- O-H: CN(C)C1CC(C[O])C(=O)O1 + [H] (hydrogen atom); 107.4

### CN(C)C1CC(CO)OC1=O

- C-N: [CH3] (methyl radical) + C[N]C1CC(CO)OC1=O; 78.0
- C-N: C[N]C + O=C1[CH]CC(CO)O1; 72.9
- C-C: CN(C)C1C[CH]OC1=O + [CH2]O; 87.7
- C-O: [CH2]C1CC(N(C)C)C(=O)O1 + [OH] (hydroxyl radical); 96.5
- C-H: [CH2]N(C)C1CC(CO)OC1=O + [H] (hydrogen atom); 94.0
- C-H: CN(C)[C]1CC(CO)OC1=O + [H] (hydrogen atom); 80.2
- C-H: CN(C)C1[CH]C(CO)OC1=O + [H] (hydrogen atom); 99.5
- C-H: CN(C)C1C[C](CO)OC1=O + [H] (hydrogen atom); 97.1
- C-H: CN(C)C1CC([CH]O)OC1=O + [H] (hydrogen atom); 90.9
- O-H: CN(C)C1CC(C[O])OC1=O + [H] (hydrogen atom); 107.4

### CN(C)C1CC(Cl)C(=O)O1

- C-N: [CH3] (methyl radical) + C[N]C1CC(Cl)C(=O)O1; 81.4
- C-N: C[N]C + O=C1O[CH]CC1Cl; 84.4
- C-Cl: CN(C)C1C[CH]C(=O)O1 + [Cl] (chlorine atom); 75.0
- C-H: [CH2]N(C)C1CC(Cl)C(=O)O1 + [H] (hydrogen atom); 94.7
- C-H: CN(C)[C]1CC(Cl)C(=O)O1 + [H] (hydrogen atom); 94.9
- C-H: CN(C)C1[CH]C(Cl)C(=O)O1 + [H] (hydrogen atom); 98.1
- C-H: CN(C)C1C[C](Cl)C(=O)O1 + [H] (hydrogen atom); 89.7

### CN(C)C1CC(F)C(=O)O1

- C-N: [CH3] (methyl radical) + C[N]C1CC(F)C(=O)O1; 81.5
- C-N: C[N]C + O=C1O[CH]CC1F; 83.9
- C-F: CN(C)C1C[CH]C(=O)O1 + [F] (fluorine atom); 102.7
- C-H: [CH2]N(C)C1CC(F)C(=O)O1 + [H] (hydrogen atom); 94.1
- C-H: CN(C)[C]1CC(F)C(=O)O1 + [H] (hydrogen atom); 94.3
- C-H: CN(C)C1[CH]C(F)C(=O)O1 + [H] (hydrogen atom); 99.2
- C-H: CN(C)C1C[C](F)C(=O)O1 + [H] (hydrogen atom); 92.5